Relaxed molecules: calculated positions (Å); atoms in the order of the SMILES, hydrogens last

atom x y z
C1 1.758 2.812 0.676
C2 1.189 1.657 1.013
O3 1.178 0.584 0.183
C4 0.399 -0.538 0.638
C5 -1.058 -0.362 0.317
C6 -1.597 0.704 -0.284
B7 -3.127 0.806 -0.548
O8 -3.709 1.892 -1.144
O9 -3.939 -0.222 -0.174
N10 0.911 -1.754 0.098
C11 2.252 -2.049 0.575
C12 0.839 -1.837 -1.354
H13 1.760 3.625 1.383
H14 2.228 2.947 -0.287
H15 0.709 1.510 1.975
H16 0.514 -0.597 1.727
H17 -1.689 -1.187 0.632
H18 -0.927 1.504 -0.584
H19 -3.082 2.576 -1.375
H20 -4.857 -0.044 -0.386
H21 3.001 -1.348 0.187
H22 2.524 -3.056 0.265
H23 2.269 -2.009 1.663
H24 1.116 -2.845 -1.657
H25 -0.177 -1.643 -1.688
H26 1.512 -1.127 -1.847

Bonds of each atom but hydrogen, with their lengths:
C1: C2 1.331, H13 1.077, H14 1.080
C2: C1 1.331, O3 1.357, H15 1.085
O3: C2 1.357, C4 1.440
C4: O3 1.440, C5 1.502, N10 1.426, H16 1.097
C5: C4 1.502, C6 1.337, H17 1.085
C6: C5 1.337, B7 1.556, H18 1.086
B7: C6 1.556, O8 1.369, O9 1.362
O8: B7 1.369, H19 0.956
O9: B7 1.362, H20 0.959
N10: C4 1.426, C11 1.454, C12 1.456
C11: N10 1.454, H21 1.097, H22 1.088, H23 1.089
C12: N10 1.456, H24 1.088, H25 1.087, H26 1.095

Double bonds: C1=C2, C5=C6

C4 [C@@H]: H16, C5, N10 clockwise seen from O3
C5=C6 E: C4 and B7 on opposite sides

SMILES: C=CO[C@@H](/C=C/B(O)O)N(C)C

atom x y z
C1 2.610 2.244 -0.051
O2 1.846 1.067 0.058
C3 0.501 1.350 0.378
C4 -0.264 0.039 0.502
N5 0.342 -0.868 1.474
O6 -1.537 0.412 0.964
C7 -0.329 -0.668 -0.854
C8 -1.125 -1.964 -0.826
N9 -2.540 -1.691 -0.526
H10 2.611 2.801 0.890
H11 2.222 2.895 -0.840
H12 3.627 1.953 -0.296
H13 0.044 1.974 -0.398
H14 0.433 1.883 1.335
H15 1.344 -0.894 1.323
H16 0.189 -0.475 2.396
H17 -2.146 -0.298 0.694
H18 -0.764 0.024 -1.580
H19 0.690 -0.879 -1.179
H20 -0.992 -2.493 -1.774
H21 -0.736 -2.594 -0.029
H22 -2.992 -1.268 -1.327
H23 -3.034 -2.552 -0.333

Bonds of each atom but hydrogen, with their lengths:
C1: O2 1.407, H10 1.093, H11 1.094, H12 1.086
O2: C1 1.407, C3 1.411
C3: O2 1.411, C4 1.523, H13 1.096, H14 1.098
C4: C3 1.523, N5 1.461, O6 1.405, C7 1.531
N5: C4 1.461, H15 1.014, H16 1.014
O6: C4 1.405, H17 0.974
C7: C4 1.531, C8 1.521, H18 1.093, H19 1.090
C8: C7 1.521, N9 1.472, H20 1.094, H21 1.088
N9: C8 1.472, H22 1.012, H23 1.011

SMILES: COC[C@@](N)(O)CCN